## Computed conformers (isolated molecules, atoms numbered as in the SMILES, hydrogens last, from a machine-learned potential, ±0.4 kJ/mol)

### C#CNc1ccc(C#CC=C)cc1O[C@@H]1CSCCC[C@@H](N)C1

conformer: shape | energy above the lowest (kJ/mol)
1: C2-N3-C4-C5 -7°; C12-C13-O14-C15 65°; C13-O14-C15-C16 -141°; C20-C21-N22-H42 -59°; hydrogen bond N3-H···N22 1.98 Å | 0.00
2: C2-N3-C4-C5 -4°; C12-C13-O14-C15 68°; C13-O14-C15-C16 -140°; C20-C21-N22-H42 64°; hydrogen bond N3-H···N22 2.03 Å | 4.57
3: C2-N3-C4-C5 -3°; C12-C13-O14-C15 66°; C13-O14-C15-C16 -142°; C20-C21-N22-H42 65°; hydrogen bond N3-H···N22 2.03 Å | 4.63
4: C2-N3-C4-C5 14°; C12-C13-O14-C15 -80°; C13-O14-C15-C16 75°; C20-C21-N22-H42 -38°; hydrogen bond N3-H···N22 2.17 Å | 18.42
5: C2-N3-C4-C5 1°; C12-C13-O14-C15 22°; C13-O14-C15-C16 -169°; C20-C21-N22-H42 -61° | 20.59

### C#CNc1ccc(C#CC=C)cc1O[C@@H]1CSCCC[C@H](N)C1

1: C2-N3-C4-C5 -1°; C12-C13-O14-C15 10°; C13-O14-C15-C16 -168°; C20-C21-N22-H42 -72° | 0.00
2: C2-N3-C4-C5 -2°; C12-C13-O14-C15 -5°; C13-O14-C15-C16 -76°; C20-C21-N22-H42 55° | 1.74
3: C2-N3-C4-C5 -1°; C12-C13-O14-C15 11°; C13-O14-C15-C16 -160°; C20-C21-N22-H42 57° | 2.56
4: C2-N3-C4-C5 -2°; C12-C13-O14-C15 11°; C13-O14-C15-C16 -166°; C20-C21-N22-H42 65° | 3.55
5: C2-N3-C4-C5 -4°; C12-C13-O14-C15 -3°; C13-O14-C15-C16 -77°; C20-C21-N22-H42 -59° | 3.65

### C#CNc1cccc(C(N)=O)c1C=C

1: C2-N3-C4-C5 7°; C7-C8-C9-N10 40°; C8-C9-N10-H20 18°; C8-C12-C13-C14 124° | 0.00
2: C2-N3-C4-C5 -8°; C7-C8-C9-N10 -145°; C8-C9-N10-H20 10°; C8-C12-C13-C14 -131° | 2.28
3: C2-N3-C4-C5 1°; C7-C8-C9-N10 105°; C8-C9-N10-H20 174°; C8-C12-C13-C14 -47° | 6.41
4: C2-N3-C4-C5 -1°; C7-C8-C9-N10 -72°; C8-C9-N10-H20 -8°; C8-C12-C13-C14 54° | 6.77